**Effects of one substituent (calculated, isolated molecules, 298.15 K, from a machine-learned potential, ±2 kJ/mol)**

Bond dissociation enthalpy

substituent	molecule	product	bond dissociation enthalpy (kJ/mol)
oxiranyl	CCCC1CO1	C[CH]CC1CO1 + [H]	414.5
aminomethyl	CCCCN	C[CH]CCN + [H]	411.5
4-fluorophenyl	CCCc1ccc(F)cc1	C[CH]Cc1ccc(F)cc1 + [H]	414.8
dimethylphosphino	CCCP(C)C	C[CH]CP(C)C + [H]	405.9
methoxy	CCCOC	C[CH]COC + [H]	417.3
2-hydroxyethyl	CCCCCO	C[CH]CCCO + [H]	412.2
2-furyl	CCCc1ccco1	C[CH]Cc1ccco1 + [H]	416.0
isopropyl	CCCC(C)C	C[CH]CC(C)C + [H]	410.8
phenoxy	CCCOc1ccccc1	C[CH]COc1ccccc1 + [H]	418.7
propynyl	CC#CCCC	CC#CC[CH]C + [H]	416.8
trifluoromethoxy	CCCOC(F)(F)F	C[CH]COC(F)(F)F + [H]	418.9
azidocarbonyl	CCCC(=O)N=[N+]=[N-]	C[CH]CC(=O)N=[N+]=[N-] + [H]	415.5
hydroperoxy	CCCOO	C[CH]COO + [H]	415.9
cyclopropyl	CCCC1CC1	C[CH]CC1CC1 + [H]	413.2
acetamido	CCCNC(C)=O	C[CH]CNC(C)=O + [H]	415.2
fluoromethyl	CCCCF	C[CH]CCF + [H]	413.9
nitroamino	CCCN[N+](=O)[O-]	C[CH]CN[N+](=O)[O-] + [H]	416.6
carboxymethyl	CCCCC(=O)O	C[CH]CCC(=O)O + [H]	413.6
cyclobutyl	CCCC1CCC1	C[CH]CC1CCC1 + [H]	413.1
mercapto	CCCS	C[CH]CS + [H]	408.4

substituent	molecule	product	bond dissociation enthalpy (kJ/mol)
propargyl	C#CCc1ccc(CC=C)cc1	C#CCc1c[c]c(CC=C)cc1 + [H]	471.7
methyl	C=CCc1ccc(C)cc1	C=CCc1[c]cc(C)cc1 + [H]	470.9
phenoxy	C=CCc1ccc(Oc2ccccc2)cc1	C=CCc1[c]cc(Oc2ccccc2)cc1 + [H]	471.3
chloro	C=CCc1ccc(Cl)cc1	C=CCc1[c]cc(Cl)cc1 + [H]	472.5
chloromethyl	C=CCc1ccc(CCl)cc1	C=CCc1[c]cc(CCl)cc1 + [H]	472.5
amino	C=CCc1ccc(N)cc1	C=CCc1[c]cc(N)cc1 + [H]	470.8
trifluoromethyl	C=CCc1ccc(C(F)(F)F)cc1	C=CCc1[c]cc(C(F)(F)F)cc1 + [H]	474.3
methoxy	C=CCc1ccc(OC)cc1	C=CCc1[c]cc(OC)cc1 + [H]	470.6

Oxidation of the C(=O)-H group with hydrogen peroxide with OO

substituent	molecule	product	reaction enthalpy (kJ/mol)
cyanomethyl	N#CCC(C=O)COC(F)(F)F	N#CCC(COC(F)(F)F)C(=O)O + O	-366.3
H	O=CCCOC(F)(F)F	O=C(O)CCOC(F)(F)F + O	-370.7
2-hydroxyethyl	O=CC(CCO)COC(F)(F)F	O=C(O)C(CCO)COC(F)(F)F + O	-372.3
aminomethyl	NCC(C=O)COC(F)(F)F	NCC(COC(F)(F)F)C(=O)O + O	-376.2
cyclobutyl	O=CC(COC(F)(F)F)C1CCC1	O=C(O)C(COC(F)(F)F)C1CCC1 + O	-372.7
4-pyridyl	O=CC(COC(F)(F)F)c1ccncc1	O=C(O)C(COC(F)(F)F)c1ccncc1 + O	-369.6
cyano	N#CC(C=O)COC(F)(F)F	N#CC(COC(F)(F)F)C(=O)O + O	-365.9